## Computed tautomers (isolated molecules, 298.15 K, ±3 kJ/mol)

| tautomer A | tautomer B | ΔH (A to B) (kJ/mol) | ΔG (A to B) (kJ/mol) |
| --- | --- | --- | --- |
| O=C(O)C1C=CC2=C(CO)C=NC2=C1 | O=C(O)c1ccc2c(CO)c[nH]c2c1 | -155 | -153 |
| OCC1=c2ccc(=C(O)O)cc2N=C1 | O=C(O)c1ccc2c(CO)c[nH]c2c1 | -180 | -180 |
| O=C(O)c1ccc2c(c1)N=CC2CO | O=C(O)c1ccc2c(CO)c[nH]c2c1 | -48 | -50 |